Conformers (computed, gas phase, atoms numbered as in the SMILES, hydrogens last, ±0.4 kJ/mol):

C=C(C)/C=C/C=C/Oc1ccccc1:

{"conformer": "1", "shape": "C1-C2-C4-C5 -180°; C4-C5-C6-C7 180°; C6-C7-O8-C9 -152°; C7-O8-C9-C10 -153°", "relative_energy_kj_per_mol": 0.00}
{"conformer": "2", "shape": "C1-C2-C4-C5 180°; C4-C5-C6-C7 180°; C6-C7-O8-C9 0°; C7-O8-C9-C10 -91°", "relative_energy_kj_per_mol": 2.57}
{"conformer": "3", "shape": "C1-C2-C4-C5 179°; C4-C5-C6-C7 179°; C6-C7-O8-C9 4°; C7-O8-C9-C10 -107°", "relative_energy_kj_per_mol": 2.90}
{"conformer": "4", "shape": "C1-C2-C4-C5 180°; C4-C5-C6-C7 32°; C6-C7-O8-C9 -150°; C7-O8-C9-C10 28°", "relative_energy_kj_per_mol": 11.81}

C=C(C)/C=C\C=C/Oc1ccccc1:

{"conformer": "1", "shape": "C1-C2-C4-C5 179°; C4-C5-C6-C7 179°; C6-C7-O8-C9 153°; C7-O8-C9-C10 154°", "relative_energy_kj_per_mol": 0.00}
{"conformer": "2", "shape": "C1-C2-C4-C5 -45°; C4-C5-C6-C7 174°; C6-C7-O8-C9 154°; C7-O8-C9-C10 -30°", "relative_energy_kj_per_mol": 1.36}
{"conformer": "3", "shape": "C1-C2-C4-C5 -46°; C4-C5-C6-C7 176°; C6-C7-O8-C9 -154°; C7-O8-C9-C10 28°", "relative_energy_kj_per_mol": 1.78}
{"conformer": "4", "shape": "C1-C2-C4-C5 -43°; C4-C5-C6-C7 174°; C6-C7-O8-C9 -148°; C7-O8-C9-C10 30°", "relative_energy_kj_per_mol": 2.09}

C=C(C)/C=C\C=C\Oc1ccccc1:

{"conformer": "1", "shape": "C1-C2-C4-C5 178°; C4-C5-C6-C7 -179°; C6-C7-O8-C9 156°; C7-O8-C9-C10 -29°", "relative_energy_kj_per_mol": 0.00}
{"conformer": "2", "shape": "C1-C2-C4-C5 179°; C4-C5-C6-C7 179°; C6-C7-O8-C9 1°; C7-O8-C9-C10 -96°", "relative_energy_kj_per_mol": 0.66}
{"conformer": "3", "shape": "C1-C2-C4-C5 45°; C4-C5-C6-C7 -176°; C6-C7-O8-C9 -150°; C7-O8-C9-C10 -155°", "relative_energy_kj_per_mol": 2.34}
{"conformer": "4", "shape": "C1-C2-C4-C5 -46°; C4-C5-C6-C7 178°; C6-C7-O8-C9 157°; C7-O8-C9-C10 -30°", "relative_energy_kj_per_mol": 2.42}
{"conformer": "5", "shape": "C1-C2-C4-C5 -42°; C4-C5-C6-C7 174°; C6-C7-O8-C9 5°; C7-O8-C9-C10 -104°", "relative_energy_kj_per_mol": 3.79}

N#CCC(=O)/C=C(/O)OC(F)(F)F:

{"conformer": "1", "shape": "C2-C3-C4-O5 -121°; C3-C4-C6-C7 12°; C6-C7-O8-H17 12°; C6-C7-O9-C10 -148°; C7-O9-C10-F11 164°", "relative_energy_kj_per_mol": 0.00}
{"conformer": "2", "shape": "C2-C3-C4-O5 -151°; C3-C4-C6-C7 170°; C6-C7-O8-H17 177°; C6-C7-O9-C10 103°; C7-O9-C10-F11 72°", "relative_energy_kj_per_mol": 4.31}
{"conformer": "3", "shape": "C2-C3-C4-O5 -149°; C3-C4-C6-C7 -174°; C6-C7-O8-H17 -174°; C6-C7-O9-C10 -106°; C7-O9-C10-F11 -74°", "relative_energy_kj_per_mol": 4.34}
{"conformer": "4", "shape": "C2-C3-C4-O5 0°; C3-C4-C6-C7 1°; C6-C7-O8-H17 0°; C6-C7-O9-C10 -180°; C7-O9-C10-F11 180°", "relative_energy_kj_per_mol": 7.74}

COC(=O)c1cnncc1F:

{"conformer": "1", "shape": "C1-O2-C3-O4 0°; O2-C3-C5-C6 -180°", "relative_energy_kj_per_mol": 0.00}
{"conformer": "2", "shape": "C1-O2-C3-O4 0°; O2-C3-C5-C6 0°", "relative_energy_kj_per_mol": 2.62}

NCc1cccc2ccc(N)cc12:

{"conformer": "1", "shape": "H14-N1-C2-C3 -55°; N1-C2-C3-C4 -104°; C9-C10-N11-H23 -31°", "relative_energy_kj_per_mol": 0.00}
{"conformer": "2", "shape": "H14-N1-C2-C3 59°; N1-C2-C3-C4 1°; C9-C10-N11-H23 -159°", "relative_energy_kj_per_mol": 2.38}
{"conformer": "3", "shape": "H14-N1-C2-C3 69°; N1-C2-C3-C4 6°; C9-C10-N11-H23 160°", "relative_energy_kj_per_mol": 3.52}
{"conformer": "4", "shape": "H14-N1-C2-C3 53°; N1-C2-C3-C4 100°; C9-C10-N11-H23 160°", "relative_energy_kj_per_mol": 5.38}